# Computed conformers (isolated molecules, atoms numbered as in the SMILES, hydrogens last, machine-learned potential, ±0.004 eV)

## CO[C@@H](CN)CSC

conformer: shape, relative energy (eV)
1: C1-O2-C3-C4 153°; O2-C3-C4-N5 -64°; C3-C4-N5-H15 -178°; O2-C3-C6-S7 168°; C3-C6-S7-C8 -76°, 0.000
2: C1-O2-C3-C4 156°; O2-C3-C4-N5 62°; C3-C4-N5-H15 -60°; O2-C3-C6-S7 175°; C3-C6-S7-C8 97°, 0.015
3: C1-O2-C3-C4 81°; O2-C3-C4-N5 60°; C3-C4-N5-H15 -173°; O2-C3-C6-S7 175°; C3-C6-S7-C8 98°, 0.020
4: C1-O2-C3-C4 72°; O2-C3-C4-N5 57°; C3-C4-N5-H15 -179°; O2-C3-C6-S7 168°; C3-C6-S7-C8 -77°, 0.024
5: C1-O2-C3-C4 159°; O2-C3-C4-N5 -64°; C3-C4-N5-H15 178°; O2-C3-C6-S7 -64°; C3-C6-S7-C8 78°, 0.027

## CO[C@@H](CN)Cc1ccc(C)cc1

1: C1-O2-C3-C4 153°; O2-C3-C4-N5 -63°; C3-C4-N5-H20 64°; O2-C3-C6-C7 173°; C3-C6-C7-C8 104°, 0.000
2: C1-O2-C3-C4 131°; O2-C3-C4-N5 -61°; C3-C4-N5-H20 63°; O2-C3-C6-C7 62°; C3-C6-C7-C8 84°, 0.003
3: C1-O2-C3-C4 158°; O2-C3-C4-N5 -64°; C3-C4-N5-H20 177°; O2-C3-C6-C7 -66°; C3-C6-C7-C8 74°, 0.026
4: C1-O2-C3-C4 86°; O2-C3-C4-N5 61°; C3-C4-N5-H20 -175°; O2-C3-C6-C7 68°; C3-C6-C7-C8 -83°, 0.041
5: C1-O2-C3-C4 162°; O2-C3-C4-N5 -176°; C3-C4-N5-H20 -168°; O2-C3-C6-C7 -64°; C3-C6-C7-C8 77°, 0.060

## CO[C@@H](CN)Cc1ccc(Cl)cc1

1: C1-O2-C3-C4 159°; O2-C3-C4-N5 64°; C3-C4-N5-H20 -60°; O2-C3-C6-C7 177°; C3-C6-C7-C8 -83°, 0.000
2: C1-O2-C3-C4 75°; O2-C3-C4-N5 61°; C3-C4-N5-H20 -173°; O2-C3-C6-C7 178°; C3-C6-C7-C8 95°, 0.003
3: C1-O2-C3-C4 128°; O2-C3-C4-N5 -60°; C3-C4-N5-H20 -178°; O2-C3-C6-C7 61°; C3-C6-C7-C8 86°, 0.014
4: C1-O2-C3-C4 155°; O2-C3-C4-N5 -65°; C3-C4-N5-H20 179°; O2-C3-C6-C7 -69°; C3-C6-C7-C8 70°, 0.034
5: C1-O2-C3-C4 160°; O2-C3-C4-N5 -62°; C3-C4-N5-H20 -63°; O2-C3-C6-C7 -66°; C3-C6-C7-C8 74°, 0.050